## Cactus cut from germanium, Ge30H38, heated, 1.5 ps at each temperature, calculated

| temperature (K) | bonds left from before heating | pieces | outcome |
| --- | --- | --- | --- |
| 300 | 100% | 1 | holds its shape |
| 700 | 100% | 1 | holds its shape |
| 1100 | 100% | 1 | holds its shape |
| 1600 | 100% | 1 | holds its shape |
| 2200 | 91% | 1 | bends but holds |

---

## Chair cut from potassium bromide, K25Br25

Root-mean-square spreads of the atoms along three axes (Å): as cut 6.0 × 4.5 × 3.9, relaxed 4.2 × 3.6 × 3.0

Energy released: 9.6 eV, ±2%

---

## Cup cut from calcium oxide, Ca33O33

Root-mean-square spreads of the atoms along three axes (Å): as cut 3.7 × 2.9 × 2.7, relaxed 3.5 × 2.9 × 2.0

Energy released: 37.2 eV, ±2%

---

## Dumbbell cut from gold, Au50

Root-mean-square spreads of the atoms along three axes (Å): as cut 7.7 × 2.0 × 1.6, relaxed 3.7 × 2.2 × 2.1

Energy released: 17.1 eV, error not measured

---

## House cut from different solids and heated, 1.5 ps at each temperature

| cut from | atoms | 300 K | 700 K | 1100 K | 1600 K | 2200 K |
| --- | --- | --- | --- | --- | --- | --- |
| gold | Au42 | bends but holds | bends but holds | holds its shape | rearranges | loses its order |
| copper | Cu36 | holds its shape | holds its shape | rearranges | loses its order | loses its order |
| magnesium oxide | Mg28O28 | bends but holds | bends but holds | bends but holds | bends but holds | bends but holds |
| silver | Ag48 | holds its shape | holds its shape | holds its shape | rearranges | loses its order |
| table salt | Na20Cl20 | holds its shape | holds its shape | rearranges | loses its order | loses its order |
| calcium oxide | Ca21O21 | holds its shape | holds its shape | holds its shape | bends but holds | bends but holds |
| lithium fluoride | Li21F21 | bends but holds | bends but holds | loses its order | loses its order | loses its order |
| gallium nitride | Ga12N12 | holds its shape | bends but holds | rearranges | rearranges | loses its order and sheds a piece |
| silicon | H32Si35 | holds its shape | holds its shape | holds its shape | holds its shape | holds its shape |
| germanium | Ge37H34 | holds its shape | holds its shape | holds its shape | holds its shape | loses a piece |
| potassium bromide | K28Br28 | holds its shape | holds its shape | rearranges | loses its order | loses its order |
| silver chloride | Ag28Cl28 | holds its shape | bends but holds | rearranges | loses its order | loses its order |

---

## Wagon cut from silver, Ag60

Root-mean-square spreads of the atoms along three axes (Å): as cut 4.5 × 3.9 × 2.0, relaxed 3.1 × 2.9 × 2.3

Energy released: 20.1 eV, error not measured

As cut (Å):
Ag -6.05 -8.15 -2.02
Ag -6.11 -6.10 -4.05
Ag -6.09 -6.11 -0.04
Ag -6.09 -4.08 -2.00
Ag -6.08 -2.01 -0.02
Ag -6.06 -2.05 4.08
Ag -6.07 -0.00 -2.04
Ag -6.11 0.03 2.00
Ag -6.08 2.05 -4.07
Ag -6.09 2.02 0.00
Ag -6.09 2.00 4.07
Ag -6.07 4.07 -2.02
Ag -6.12 6.09 0.02
Ag -4.05 -8.09 -0.02
Ag -4.05 -6.11 -2.01
Ag -4.06 -4.06 -4.08
Ag -4.05 -4.07 -0.03
Ag -4.06 -2.04 -2.03
Ag -4.06 -2.03 1.99
Ag -4.03 0.01 0.00
Ag -4.06 2.01 -2.03
Ag -4.05 2.01 2.01
Ag -4.02 4.04 -4.05
Ag -4.08 4.05 0.02
Ag -4.04 6.10 -2.03
Ag -2.01 -4.08 -2.04
Ag -2.06 -2.04 -0.01
Ag -2.02 -0.04 2.02
Ag -2.08 2.03 -0.03
Ag -2.04 4.06 -2.01
Ag 0.03 -2.04 2.04
Ag 0.03 -0.03 0.00
Ag -0.02 2.03 2.04
Ag 2.04 -6.10 -0.04
Ag 2.05 -4.06 -2.02
Ag 2.04 -2.05 -0.01
Ag 2.00 -0.03 2.03
Ag 2.03 2.06 0.04
Ag 2.02 4.05 -2.03
Ag 2.05 6.12 -0.00
Ag 4.03 -8.10 0.03
Ag 4.05 -6.07 -2.03
Ag 4.04 -4.04 -4.08
Ag 4.06 -4.09 -0.02
Ag 4.05 -2.03 -2.03
Ag 4.04 -2.03 2.05
Ag 4.08 -0.01 -0.02
Ag 4.05 2.06 -2.03
Ag 4.08 2.05 2.05
Ag 4.09 4.06 -4.07
Ag 4.06 4.07 -0.01
Ag 4.03 6.06 -2.03
Ag 6.07 -6.10 -0.03
Ag 6.07 -4.08 -2.01
Ag 6.08 -2.06 0.00
Ag 6.08 0.02 -2.00
Ag 6.14 0.00 2.06
Ag 6.07 2.04 0.03
Ag 6.09 4.04 -2.01
Ag 6.09 6.07 0.01

Relaxed (Å):
Ag (-6.50, -3.67, -1.43); Ag (-4.58, -2.62, -3.17); Ag (-4.64, -2.10, -0.23); Ag (-2.10, -2.33, -1.68); Ag (-2.42, -0.42, 0.32); Ag (-3.38, -2.55, 2.17); Ag (-4.15, -0.16, -2.04); Ag (-3.05, -0.07, 3.20); Ag (-2.65, -1.01, -4.31); Ag (-4.88, 0.51, 0.96); Ag (-4.75, 2.06, 3.30); Ag (-3.64, 2.16, -3.55); Ag (-5.79, 1.97, -1.39); Ag (-5.28, -4.42, 1.00); Ag (-3.93, -4.64, -1.53); Ag (-2.03, -3.75, -3.96); Ag (-2.58, -4.81, 0.82); Ag (0.00, -1.68, -3.56); Ag (-0.87, -1.60, 3.51); Ag (-3.13, 2.05, -0.78); Ag (-1.49, 0.74, -2.62); Ag (-2.35, 2.16, 1.92); Ag (-1.66, 3.84, -2.43); Ag (-4.88, 3.36, 0.90); Ag (-4.32, 4.34, -1.71); Ag (-1.26, -5.19, -1.68); Ag (-0.88, -2.63, 0.94); Ag (-0.04, 0.30, 1.59); Ag (0.00, 3.54, 1.94); Ag (-2.36, 4.45, 0.38); Ag (1.01, -3.54, 2.80); Ag (0.06, -0.68, -0.94); Ag (-0.41, 1.32, 3.97); Ag (0.07, -5.31, 0.85); Ag (0.74, -4.38, -3.70); Ag (1.89, -1.77, 0.86); Ag (1.78, -0.76, 3.48); Ag (-0.34, 2.20, -0.47); Ag (-0.46, 2.39, -4.53); Ag (0.05, 5.12, -0.53); Ag (1.43, -6.04, -1.49); Ag (0.74, -3.37, -1.18); Ag (2.65, -2.37, -4.37); Ag (2.69, -4.49, 0.58); Ag (2.61, -1.37, -1.87); Ag (3.71, -2.82, 2.63); Ag (2.22, 0.87, -0.18); Ag (1.25, 0.82, -2.97); Ag (2.16, 1.83, 2.45); Ag (2.46, 2.49, -4.70); Ag (2.17, 3.61, 0.13); Ag (1.12, 3.60, -2.54); Ag (3.27, -4.09, -2.19); Ag (5.10, -2.06, -2.81); Ag (4.49, -2.47, -0.07); Ag (4.87, 0.12, -1.05); Ag (4.05, -0.23, 1.73); Ag (4.46, 2.27, 0.67); Ag (3.86, 0.21, -3.81); Ag (3.58, 2.40, -2.08)